Calculated bond dissociation enthalpies (gas phase, 298.15 K, some bonds left out, ±0.5 kcal/mol):

**CC(=CC#N)c1ccco1**

| bond | radicals formed | bond dissociation enthalpy (kcal/mol) |
| --- | --- | --- |
| C-C | [CH]=C(C)c1ccco1 + [C]#N | 136.3 |
| C-C | C[C]=CC#N + [c]1ccco1 | 126.8 |
| C-H | CC(=CC#N)c1c[c]co1 + [H] (hydrogen atom) | 120.3 |
| C-H | CC(=CC#N)c1cc[c]o1 + [H] (hydrogen atom) | 120.1 |
| C-H | CC(=CC#N)c1[c]cco1 + [H] (hydrogen atom) | 120.0 |
| C-H | CC(=[C]C#N)c1ccco1 + [H] (hydrogen atom) | 109.1 |
| C-C | [CH3] (methyl radical) + N#CC=[C]c1ccco1 | 105.1 |
| C-H | [CH2]C(=CC#N)c1ccco1 + [H] (hydrogen atom) | 88.9 |

**CC(=CC(=O)O)P(C)C**

| bond | radicals formed | bond dissociation enthalpy (kcal/mol) |
| --- | --- | --- |
| C-H | CC(=[C]C(=O)O)P(C)C + [H] (hydrogen atom) | 110.1 |
| C-O | CC(=C[C]=O)P(C)C + [OH] (hydroxyl radical) | 107.5 |
| C-C | [CH]=C(C)P(C)C + O=[C]O | 102.4 |
| C-H | [CH2]P(C)C(C)=CC(=O)O + [H] (hydrogen atom) | 97.6 |
| C-C | [CH3] (methyl radical) + CP(C)[C]=CC(=O)O | 93.7 |
| C-H | [CH2]C(=CC(=O)O)P(C)C + [H] (hydrogen atom) | 87.7 |
| C-P | C[C]=CC(=O)O + C[P]C | 80.4 |
| C-P | C[P]C(C)=CC(=O)O + [CH3] (methyl radical) | 70.3 |

**CC(=CC(=O)O)[N+](=O)[O-]**

| bond | radicals formed | bond dissociation enthalpy (kcal/mol) |
| --- | --- | --- |
| C-H | CC(=[C]C(=O)O)[N+](=O)[O-] + [H] (hydrogen atom) | 113.8 |
| C-C | [CH3] (methyl radical) + O=C(O)C=[C][N+](=O)[O-] | 111.2 |
| O-H | CC(=CC([O])=O)[N+](=O)[O-] + [H] (hydrogen atom) | 110.8 |
| C-C | [CH]=C(C)[N+](=O)[O-] + O=[C]O | 103.5 |
| C-O | CC(=C[C]=O)[N+](=O)[O-] + [OH] (hydroxyl radical) | 100.0 |
| C-H | [CH2]C(=CC(=O)O)[N+](=O)[O-] + [H] (hydrogen atom) | 86.7 |
| C-N | C[C]=CC(=O)O + O=[N+][O-] | 66.2 |

**CC(=CC(=O)O)c1ccc([N+](=O)[O-])cc1**

| bond | radicals formed | bond dissociation enthalpy (kcal/mol) |
| --- | --- | --- |
| C-H | CC(=CC(=O)O)c1c[c]c([N+](=O)[O-])cc1 + [H] (hydrogen atom) | 115.6 |
| C-H | CC(=CC(=O)O)c1[c]cc([N+](=O)[O-])cc1 + [H] (hydrogen atom) | 112.6 |
| C-C | C[C]=CC(=O)O + O=[N+]([O-])c1cc[c]cc1 | 112.2 |
| C-H | CC(=[C]C(=O)O)c1ccc([N+](=O)[O-])cc1 + [H] (hydrogen atom) | 110.9 |
| O-H | CC(=CC([O])=O)c1ccc([N+](=O)[O-])cc1 + [H] (hydrogen atom) | 109.5 |
| C-O | CC(=C[C]=O)c1ccc([N+](=O)[O-])cc1 + [OH] (hydroxyl radical) | 107.6 |
| C-C | [CH]=C(C)c1ccc([N+](=O)[O-])cc1 + O=[C]O | 103.9 |
| C-C | [CH3] (methyl radical) + O=C(O)C=[C]c1ccc([N+](=O)[O-])cc1 | 93.5 |
| C-H | [CH2]C(=CC(=O)O)c1ccc([N+](=O)[O-])cc1 + [H] (hydrogen atom) | 86.7 |